**Proton affinities, computed (isolated molecules, 298.15 K, ±1.9 kJ/mol)**

NC1CCCCCS1

ion formed       atom  proton affinity (kJ/mol)
[NH3+]C1CCCCCS1  N     920.3

NC1CCCCNC1

ion formed       atom  proton affinity (kJ/mol)
NC1CCCC[NH2+]C1  N     991.8
[NH3+]C1CCCCNC1  N     972.8

NC1CCCCS1

ion formed      atom  proton affinity (kJ/mol)
[NH3+]C1CCCCS1  N     911.2
NC1CCCC[SH+]1   S     868.8

NC1CCCNCCC1

ion formed        atom  proton affinity (kJ/mol)
NC1CCC[NH2+]CCC1  N     1003.5
[NH3+]C1CCCNCCC1  N     992.3

NC1CCCOC1

ion formed      atom  proton affinity (kJ/mol)
[NH3+]C1CCCOC1  N     930.4

NC1CCCSCC1

ion formed       atom  proton affinity (kJ/mol)
[NH3+]C1CCCSCC1  N     928.5
NC1CCC[SH+]CC1   S     862.8